Conformers (computed, isolated molecules, atoms numbered as in the SMILES, hydrogens last, machine-learned potential, ±0.1 kcal/mol):

**FC/C=C\[C@H]1C[C@H]1c1ccncc1**

| conformer | shape | energy above the lowest (kcal/mol) |
| --- | --- | --- |
| 1 | F1-C2-C3-C4 116°; C3-C4-C5-C6 145°; C6-C7-C8-C9 -35° | 0.00 |
| 2 | F1-C2-C3-C4 -98°; C3-C4-C5-C6 41°; C6-C7-C8-C9 -165° | 0.18 |
| 3 | F1-C2-C3-C4 140°; C3-C4-C5-C6 -143°; C6-C7-C8-C9 -159° | 1.10 |

**FC/C=C\[C@H]1C[C@@H]1c1ccncc1**

| conformer | shape | energy above the lowest (kcal/mol) |
| --- | --- | --- |
| 1 | F1-C2-C3-C4 -122°; C3-C4-C5-C6 151°; C6-C7-C8-C9 151° | 0.00 |
| 2 | F1-C2-C3-C4 122°; C3-C4-C5-C6 149°; C6-C7-C8-C9 27° | 1.20 |
| 3 | F1-C2-C3-C4 -108°; C3-C4-C5-C6 46°; C6-C7-C8-C9 149° | 1.42 |
| 4 | F1-C2-C3-C4 71°; C3-C4-C5-C6 157°; C6-C7-C8-C9 -124° | 1.44 |
| 5 | F1-C2-C3-C4 135°; C3-C4-C5-C6 45°; C6-C7-C8-C9 149° | 1.96 |

**Fc1ccc([C@H]2C[C@@H]2/C=C/S)cc1**

| conformer | shape | energy above the lowest (kcal/mol) |
| --- | --- | --- |
| 1 | C4-C5-C6-C7 -160°; C7-C8-C9-C10 21°; C9-C10-S11-H22 1° | 0.00 |
| 2 | C4-C5-C6-C7 -134°; C7-C8-C9-C10 -97°; C9-C10-S11-H22 0° | 0.03 |
| 3 | C4-C5-C6-C7 55°; C7-C8-C9-C10 24°; C9-C10-S11-H22 0° | 0.06 |
| 4 | C4-C5-C6-C7 -133°; C7-C8-C9-C10 -90°; C9-C10-S11-H22 150° | 0.17 |
| 5 | C4-C5-C6-C7 61°; C7-C8-C9-C10 19°; C9-C10-S11-H22 -147° | 0.17 |

**Fc1ccc([C@H]2C[C@H]2/C=C\c2ccccc2)cc1**

| conformer | shape | energy above the lowest (kcal/mol) |
| --- | --- | --- |
| 1 | C4-C5-C6-C7 -141°; C7-C8-C9-C10 -164°; C9-C10-C11-C12 -37° | 0.00 |
| 2 | C4-C5-C6-C7 -136°; C7-C8-C9-C10 -160°; C9-C10-C11-C12 -39° | 0.02 |
| 3 | C4-C5-C6-C7 -147°; C7-C8-C9-C10 -134°; C9-C10-C11-C12 40° | 0.10 |
| 4 | C4-C5-C6-C7 37°; C7-C8-C9-C10 -130°; C9-C10-C11-C12 38° | 0.14 |

**Fc1ccc([C@H]2C[C@@H]2/C=C/c2ccccc2)cc1**

| conformer | shape | energy above the lowest (kcal/mol) |
| --- | --- | --- |
| 1 | C4-C5-C6-C7 -139°; C7-C8-C9-C10 146°; C9-C10-C11-C12 168° | 0.00 |
| 2 | C4-C5-C6-C7 44°; C7-C8-C9-C10 147°; C9-C10-C11-C12 5° | 0.01 |
| 3 | C4-C5-C6-C7 -30°; C7-C8-C9-C10 17°; C9-C10-C11-C12 -165° | 0.28 |
| 4 | C4-C5-C6-C7 -31°; C7-C8-C9-C10 -93°; C9-C10-C11-C12 178° | 0.88 |
| 5 | C4-C5-C6-C7 -119°; C7-C8-C9-C10 19°; C9-C10-C11-C12 -165° | 1.34 |

**Fc1ccc([C@H]2C[C@@H]2/C=C\c2ccccc2)cc1**

| conformer | shape | energy above the lowest (kcal/mol) |
| --- | --- | --- |
| 1 | C4-C5-C6-C7 153°; C7-C8-C9-C10 173°; C9-C10-C11-C12 -146° | 0.00 |
| 2 | C4-C5-C6-C7 154°; C7-C8-C9-C10 177°; C9-C10-C11-C12 -149° | 0.04 |
| 3 | C4-C5-C6-C7 -32°; C7-C8-C9-C10 -118°; C9-C10-C11-C12 147° | 0.64 |